# Calculated heats of reaction (isolated molecules, 298.15 K, ±3 kJ/mol)

{"reaction": "CC(=O)OCSC[N+](=O)[O-] + 3 [H][H] = CC(=O)OCSCN + 2 O", "heat_of_reaction_kj_per_mol": -448, "gibbs_energy_of_reaction_kj_per_mol": -435}
{"reaction": "CC(=O)OCSC[N+](=O)[O-] + ClCl = CC(=O)OC(Cl)SC[N+](=O)[O-] + Cl", "heat_of_reaction_kj_per_mol": -107, "gibbs_energy_of_reaction_kj_per_mol": -103}
{"reaction": "CC(=O)OCSC[N+](=O)[O-] + C = CC + O=COCSC[N+](=O)[O-]", "heat_of_reaction_kj_per_mol": 44, "gibbs_energy_of_reaction_kj_per_mol": 43}
{"reaction": "CC(=O)OCSC[N+](=O)[O-] + OO = CC(=O)OCS(=O)C[N+](=O)[O-] + O", "heat_of_reaction_kj_per_mol": -183, "gibbs_energy_of_reaction_kj_per_mol": -177}
{"reaction": "CC(=O)OCSC[N+](=O)[O-] + ClCl = CC(=O)OCSC(Cl)[N+](=O)[O-] + Cl", "heat_of_reaction_kj_per_mol": -87, "gibbs_energy_of_reaction_kj_per_mol": -84}
{"reaction": "CC(=O)OCSC[N+](=O)[O-] + O = CC(=O)O + O=[N+]([O-])CSCO", "heat_of_reaction_kj_per_mol": 8, "gibbs_energy_of_reaction_kj_per_mol": 2}